# Conformers (computed, isolated molecules, atoms numbered as in the SMILES, hydrogens last, machine-learned potential, ±0.1 kcal/mol)

## C1C[C@@H]2CN[C@@H](C[C@@H]3CN3)C[C@@H]2S1

conformer  shape                                                                                            ΔE (kcal/mol)
1          N5-C6-C7-C8 -59°; C6-C7-C8-C9 152°; C2 on C3 equatorial; C7 on C6 equatorial; S13 on C12 axial   0.00
2          N5-C6-C7-C8 -175°; C6-C7-C8-C9 -96°; C2 on C3 equatorial; C7 on C6 equatorial; S13 on C12 axial  1.40
3          N5-C6-C7-C8 64°; C6-C7-C8-C9 162°; C2 on C3 equatorial; C7 on C6 equatorial; S13 on C12 axial    1.44
4          N5-C6-C7-C8 179°; C6-C7-C8-C9 143°; C2 on C3 equatorial; C7 on C6 equatorial; S13 on C12 axial   2.16
5          N5-C6-C7-C8 -172°; C6-C7-C8-C9 -92°; C2 on C3 equatorial; C7 on C6 equatorial; S13 on C12 axial  2.19

## C1C[C@@H]2CN[C@@H](C[C@H]3CN3)C[C@@H]2S1

conformer  shape                                                                                                                            ΔE (kcal/mol)
1          N5-C6-C7-C8 -60°; C6-C7-C8-C9 -138°; C2 on C3 equatorial; C7 on C6 equatorial; S13 on C12 axial                                  0.00
2          N5-C6-C7-C8 78°; C6-C7-C8-C9 -130°; C2 on C3 equatorial; C7 on C6 equatorial; S13 on C12 axial; hydrogen bond N5-H···N10 2.30 Å  0.76
3          N5-C6-C7-C8 -177°; C6-C7-C8-C9 84°; C2 on C3 equatorial; C7 on C6 equatorial; S13 on C12 axial                                   0.83
4          N5-C6-C7-C8 -61°; C6-C7-C8-C9 95°; C2 on C3 equatorial; C7 on C6 equatorial; S13 on C12 axial                                    1.09
5          N5-C6-C7-C8 75°; C6-C7-C8-C9 -143°; hydrogen bond N5-H···N10 2.28 Å                                                              3.66

## C1C[C@@H]2CN[C@H](C[C@@H]3CN3)C[C@H]2S1

conformer  shape                                                                                                                          ΔE (kcal/mol)
1          N5-C6-C7-C8 72°; C6-C7-C8-C9 40°; C2 on C3 equatorial; C7 on C6 axial; S13 on C12 equatorial; hydrogen bond N5-H···N10 2.23 Å  0.00
2          N5-C6-C7-C8 177°; C6-C7-C8-C9 160°; C2 on C3 equatorial; C7 on C6 axial; S13 on C12 equatorial                                 0.32
3          N5-C6-C7-C8 61°; C6-C7-C8-C9 143°; C2 on C3 equatorial; C7 on C6 axial; S13 on C12 equatorial                                  0.32
4          N5-C6-C7-C8 65°; C6-C7-C8-C9 149°                                                                                              3.00
5          N5-C6-C7-C8 -57°; C6-C7-C8-C9 146°                                                                                             3.35

## Nc1ccc(COCCF)cc1

conformer  shape                                                                                        ΔE (kcal/mol)
1          H13-N1-C2-C3 157°; C4-C5-C6-O7 123°; C5-C6-O7-C8 -65°; C6-O7-C8-C9 -177°; O7-C8-C9-F10 72°   0.00
2          H13-N1-C2-C3 156°; C4-C5-C6-O7 -41°; C5-C6-O7-C8 -69°; C6-O7-C8-C9 171°; O7-C8-C9-F10 -72°   0.12
3          H13-N1-C2-C3 156°; C4-C5-C6-O7 115°; C5-C6-O7-C8 -61°; C6-O7-C8-C9 -77°; O7-C8-C9-F10 77°    0.23
4          H13-N1-C2-C3 -157°; C4-C5-C6-O7 43°; C5-C6-O7-C8 -177°; C6-O7-C8-C9 172°; O7-C8-C9-F10 -72°  0.96

## CN(C)N1CC[C@@H](C#N)CC1=O

conformer  shape              ΔE (kcal/mol)
1          C1-N2-N4-C5 -123°  0.00
2          C1-N2-N4-C5 126°   3.03
3          C1-N2-N4-C5 -127°  3.80
4          C1-N2-N4-C5 57°    4.37
5          C1-N2-N4-C5 67°    6.13

## COC[C@@H](C=O)Cc1ccccc1

conformer  shape                                                                                     ΔE (kcal/mol)
1          C1-O2-C3-C4 -179°; O2-C3-C4-C5 -65°; C3-C4-C5-O6 138°; C3-C4-C7-C8 59°; C4-C7-C8-C9 81°   0.00
2          C1-O2-C3-C4 180°; O2-C3-C4-C5 178°; C3-C4-C5-O6 -3°; C3-C4-C7-C8 -57°; C4-C7-C8-C9 92°    0.49
3          C1-O2-C3-C4 -178°; O2-C3-C4-C5 -66°; C3-C4-C5-O6 -121°; C3-C4-C7-C8 57°; C4-C7-C8-C9 80°  0.92
4          C1-O2-C3-C4 178°; O2-C3-C4-C5 60°; C3-C4-C5-O6 123°; C3-C4-C7-C8 63°; C4-C7-C8-C9 71°     1.26
5          C1-O2-C3-C4 179°; O2-C3-C4-C5 173°; C3-C4-C5-O6 6°; C3-C4-C7-C8 172°; C4-C7-C8-C9 -76°    1.29